Reaction enthalpies from bond strengths (computed, isolated molecules, 298.15 K, bond dissociation enthalpies in kJ/mol, from a machine-learned potential, ±2 kJ/mol)

CSc1c[nH]c2cc(N)ccc12 + hydrogen, [H][H] -> methanethiol, CS + Nc1ccc2cc[nH]c2c1: ΔH -32 kJ/mol
  broken: S-C in CSc1c[nH]c2cc(N)ccc12 394, H-H in hydrogen, [H][H] 435
  formed: S-H in methanethiol, CS 360, C-H in Nc1ccc2cc[nH]c2c1 501

CSc1c[nH]c2cc([N+](=O)[O-])ccc12 + methane, C -> CSc1c[nH]c2cc(C)ccc12 + O=[NH+][O-]: ΔH 26 kJ/mol
  broken: C-N in CSc1c[nH]c2cc([N+](=O)[O-])ccc12 314, C-H in methane, C 438
  formed: C-C in CSc1c[nH]c2cc(C)ccc12 432, N-H in O=[NH+][O-] 294

CSc1ccc2c(-c3ccccc3)c[nH]c2c1 + hydrogen chloride, Cl -> CSc1ccc2c(-c3ccccc3Cl)c[nH]c2c1 + hydrogen, [H][H]: ΔH 68 kJ/mol
  broken: C-H in CSc1ccc2c(-c3ccccc3)c[nH]c2c1 471, Cl-H in hydrogen chloride, Cl 431
  formed: C-Cl in CSc1ccc2c(-c3ccccc3Cl)c[nH]c2c1 399, H-H in hydrogen, [H][H] 435

CSc1ccc2c(Br)c[nH]c2c1 + hydrogen, [H][H] -> CSc1ccc2cc[nH]c2c1 + hydrogen bromide, Br: ΔH -64 kJ/mol
  broken: C-Br in CSc1ccc2c(Br)c[nH]c2c1 366, H-H in hydrogen, [H][H] 435
  formed: C-H in CSc1ccc2cc[nH]c2c1 500, Br-H in hydrogen bromide, Br 365

CSc1ccc2c(C(C)C)c[nH]c2c1 + chlorine, ClCl -> CSc1ccc2c(Cl)c[nH]c2c1 + CC(C)Cl: ΔH -90 kJ/mol
  broken: C-C in CSc1ccc2c(C(C)C)c[nH]c2c1 450, Cl-Cl in chlorine, ClCl 242
  formed: C-Cl in CSc1ccc2c(Cl)c[nH]c2c1 425, C-Cl in CC(C)Cl 357

CSc1ccc2c(C=O)c[nH]c2c1 + water, O -> O=Cc1c[nH]c2cc(O)ccc12 + methanethiol, CS: ΔH 35 kJ/mol
  broken: C-S in CSc1ccc2c(C=O)c[nH]c2c1 362, O-H in water, O 496
  formed: C-O in O=Cc1c[nH]c2cc(O)ccc12 463, S-H in methanethiol, CS 360

CSc1ccc2c(Cl)c[nH]c2c1 + chloromethane, CCl -> dimethyl sulfide, CSC + Clc1ccc2c(Cl)c[nH]c2c1: ΔH 0 kJ/mol
  broken: S-C in CSc1ccc2c(Cl)c[nH]c2c1 360, C-Cl in chloromethane, CCl 350
  formed: S-C in dimethyl sulfide, CSC 304, C-Cl in Clc1ccc2c(Cl)c[nH]c2c1 406